Bonds broken and formed, computed (gas phase, 298.15 K, bond dissociation enthalpies in kcal/mol, ±0.5 kcal/mol)

Brc1c[nH]cn1 + ClCl → Cl + Clc1nc(Br)c[nH]1
Broken: H-C in Brc1c[nH]cn1 117.5, Cl-Cl in ClCl 57.8
Formed: H-Cl in Cl 103.0, C-Cl in Clc1nc(Br)c[nH]1 99.0
ΔH = 175.3 - 202.0 = -26.7 kcal/mol